# Reaction thermochemistry (calculated, gas phase, 298.15 K, ±0.9 kcal/mol)

| reaction | type | reaction enthalpy (kcal/mol) |
| --- | --- | --- |
| COc1cccc(C(=O)OCC(N)=O)c1 + ClCl (chlorine) = COc1cccc(C(=O)OC(Cl)C(N)=O)c1 + Cl (hydrogen chloride) | chlorination of a saturated carbon | -26.2 |
| c1cc(C2CCC(C3CCC3)CC2)ccn1 + O[N+](=O)[O-] (nitric acid) = O=[N+]([O-])c1cc(C2CCC(C3CCC3)CC2)ccn1 + O (water) | nitration of the aromatic ring with nitric acid | -29.4 |
| CS(=O)(=O)c1ccc(Br)cn1 + Cl (hydrogen chloride) = CS(=O)(=O)c1ccc(Cl)cn1 + Br (hydrogen bromide) | exchange of bromine for chlorine | 1.1 |